## Calculated torsional energies (isolated molecules, the rest relaxed at each angle, atoms numbered as in the SMILES, hydrogens last, machine-learned potential, ±0.1 kcal/mol)

### C#CC/C=C/[N+](=O)[O-]

C4-C5-N6-O7 angle (degrees): relative energy (kcal/mol)
- 0: 0.0
- 30: 1.0
- 60: 3.6
- 90: 5.5
- 120: 3.6
- 150: 0.9
- 180: 0.0
- 210: 0.9
- 240: 3.6
- 270: 5.5
- 300: 3.6
- 330: 1.0

### N#Cc1ccc(C=S)cc1

C5-C6-C7-S8 angle (degrees): relative energy (kcal/mol)
- 0: 0.0
- 30: 1.2
- 60: 4.5
- 90: 6.9
- 120: 4.4
- 150: 1.1
- 180: 0.0
- 210: 1.1
- 240: 4.4
- 270: 6.9
- 300: 4.5
- 330: 1.2

### CC#CNC(C)=O

C3-N4-C5-C6 angle (degrees): relative energy (kcal/mol)
- 0: 0.0
- 30: 1.3
- 60: 5.2
- 90: 11.6
- 120: 9.3
- 150: 3.8
- 180: 2.1
- 210: 3.8
- 240: 9.3
- 270: 11.6
- 300: 5.2
- 330: 1.3

### CC[C@@H]1CC1=O

C1-C2-C3-C4 angle (degrees): relative energy (kcal/mol)
- 0: 2.3
- 30: 0.9
- 60: 1.1
- 90: 2.8
- 120: 1.8
- 150: 0.0
- 180: 0.9
- 210: 2.7
- 240: 2.0
- 270: 0.1
- 300: 0.7
- 330: 3.0

### C[P@@H]C(=O)O

C1-P2-C3-O4 angle (degrees): relative energy (kcal/mol)
- 0: 0.9
- 30: 2.9
- 60: 3.9
- 90: 3.0
- 120: 1.5
- 150: 0.9
- 180: 2.1
- 210: 3.9
- 240: 4.3
- 270: 3.1
- 300: 1.0
- 330: 0.0